# Reaction energies (calculated, isolated molecules, 298.15 K, machine-learned potential, ±3 kJ/mol)

reaction: type, reaction enthalpy (kJ/mol)
CC(=O)C(O)C1CCC1 + CN → CN=C(C)C(O)C1CCC1 + O: imine formation with methylamine, -7.2
CC(=O)C(O)C1CCC1 + CO → COC(C)(O)C(O)C1CCC1: addition of methanol to the carbonyl group, -37.3
CC(=O)C(O)C1CCC1 → CC(=O)C(=O)C1CCC1 + [H][H]: loss of hydrogen from the alcohol, 83.0
CC(=O)C(O)C1CCC1 + ClCl → CC(=O)C(O)(Cl)C1CCC1 + Cl: chlorination of a saturated carbon, -142.5